Bonds broken and formed, computed (gas phase, 298.15 K, bond dissociation enthalpies in kJ/mol, ±2 kJ/mol)

CC(=O)Nc1c[nH]c([N+](=O)[O-])n1 + hydrogen sulfide (S) → CC(=O)Nc1c[nH]c(S)n1 + O=[NH+][O-]
Broken: C-N in CC(=O)Nc1c[nH]c([N+](=O)[O-])n1 312.1, S-H in hydrogen sulfide (S) 380.5
Formed: C-S in CC(=O)Nc1c[nH]c(S)n1 385.1, N-H in O=[NH+][O-] 294.5
ΔH = 692.6 - 679.6 = 13.0 kJ/mol

C=CC(Cc1ccccc1)OC(=O)CC(C)(C)C + water (O) → methanol (CO) + C=CC(Cc1ccccc1)OC(=O)CC(C)C
Broken: C-C in C=CC(Cc1ccccc1)OC(=O)CC(C)(C)C 364.4, O-H in water (O) 496.4
Formed: C-O in methanol (CO) 384.1, C-H in C=CC(Cc1ccccc1)OC(=O)CC(C)C 405.5
ΔH = 860.8 - 789.6 = 71.2 kJ/mol

CN=C(CC1CCC1)OC + water (O) → methanol (CO) + COC(=N)CC1CCC1
Broken: C-N in CN=C(CC1CCC1)OC 327.2, O-H in water (O) 496.4
Formed: C-O in methanol (CO) 384.1, N-H in COC(=N)CC1CCC1 406.8
ΔH = 823.6 - 790.9 = 32.7 kJ/mol

CC(C)(C)c1cnsn1 + chloromethane (CCl) → methane (C) + CC(C)(CCl)c1cnsn1
Broken: H-C in CC(C)(C)c1cnsn1 430.9, C-Cl in chloromethane (CCl) 349.7
Formed: H-C in methane (C) 438.0, C-Cl in CC(C)(CCl)c1cnsn1 362.2
ΔH = 780.6 - 800.2 = -19.6 kJ/mol

COC(=O)c1ccc(OS(C)(=O)=O)o1 + hydrogen chloride (Cl) → chloromethane (CCl) + CS(=O)(=O)Oc1ccc(C(=O)O)o1
Broken: C-O in COC(=O)c1ccc(OS(C)(=O)=O)o1 374.7, Cl-H in hydrogen chloride (Cl) 431.1
Formed: C-Cl in chloromethane (CCl) 349.7, O-H in CS(=O)(=O)Oc1ccc(C(=O)O)o1 464.1
ΔH = 805.8 - 813.8 = -8.0 kJ/mol

O=C(NCO)NCc1ccccc1 + chloromethane (CCl) → methane (C) + O=C(NCO)NC(Cl)c1ccccc1
Broken: H-C in O=C(NCO)NCc1ccccc1 358.6, C-Cl in chloromethane (CCl) 349.7
Formed: H-C in methane (C) 438.0, C-Cl in O=C(NCO)NC(Cl)c1ccccc1 285.0
ΔH = 708.3 - 723.0 = -14.7 kJ/mol